## Tautomers (computed, isolated molecules, 298.15 K, ±0.6 kcal/mol)

tautomer A	tautomer B	ΔH (A to B) (kcal/mol)	ΔG (A to B) (kcal/mol)	B at equilibrium (%)
CC(=O)C(CC=C(O)O)CS(C)(=O)=O	CC(=O)C(CCC(=O)O)CS(C)(=O)=O	-22.2	-22.2	>99
CC(O)=C(CC=C(O)O)CS(C)(=O)=O	CC(=O)C(CCC(=O)O)CS(C)(=O)=O	-28.2	-28.4	>99
CC(O)=C(CCC(=O)O)CS(C)(=O)=O	CC(=O)C(CCC(=O)O)CS(C)(=O)=O	-6.0	-6.3	>99
C=C(O)C(CCC(=O)O)CS(C)(=O)=O	CC(=O)C(CCC(=O)O)CS(C)(=O)=O	-9.8	-10.7	>99
C=C(O)OCC(=N)OCc1ccc([N+](=O)[O-])cc1	CC(=O)OCC(=N)OCc1ccc([N+](=O)[O-])cc1	-26.0	-26.7	>99